Relaxed molecules: calculated positions (Å); atoms in the order of the SMILES, hydrogens last

atom x y z
N1 0.624 -4.635 1.331
C2 0.409 -3.478 0.639
O3 -0.719 -3.079 0.407
C4 1.655 -2.806 0.197
C5 1.713 -1.620 -0.426
C6 0.600 -0.738 -0.786
C7 0.734 0.097 -2.034
C8 0.849 0.762 -0.696
C9 -0.215 1.660 -0.189
C10 -1.568 1.430 -0.449
C11 -2.547 2.290 0.032
C12 -2.171 3.396 0.783
Cl13 -3.387 4.475 1.381
C14 -0.836 3.646 1.060
C15 0.131 2.776 0.573
H16 -0.174 -5.089 1.734
H17 1.538 -4.892 1.647
H18 2.585 -3.325 0.395
H19 2.699 -1.254 -0.697
H20 -0.386 -1.081 -0.519
H21 -0.165 0.279 -2.603
H22 1.636 -0.014 -2.619
H23 1.849 1.044 -0.395
H24 -1.873 0.569 -1.028
H25 -3.591 2.107 -0.170
H26 -0.560 4.510 1.648
H27 1.173 2.969 0.786

Bonds of each atom but hydrogen, with their lengths:
N1: C2 1.365, H16 1.003, H17 1.001
C2: N1 1.365, O3 1.219, C4 1.483
O3: C2 1.219
C4: C2 1.483, C5 1.341, H18 1.083
C5: C4 1.341, C6 1.465, H19 1.086
C6: C5 1.465, C7 1.508, C8 1.523, H20 1.078
C7: C6 1.508, C8 1.499, H21 1.079, H22 1.081
C8: C6 1.523, C7 1.499, C9 1.482, H23 1.082
C9: C8 1.482, C10 1.397, C15 1.395
C10: C9 1.397, C11 1.389, H24 1.081
C11: C10 1.389, C12 1.389, H25 1.079
C12: C11 1.389, Cl13 1.732, C14 1.386
Cl13: C12 1.732
C14: C12 1.386, C15 1.389, H26 1.081
C15: C9 1.395, C14 1.389, H27 1.081

Double bonds: C2=O3, C4=C5
Aromatic bonds: C9:C10, C9:C15, C10:C11, C11:C12, C12:C14, C14:C15

SMILES: NC(=O)/C=C\[C@@H]1C[C@H]1c1ccc(Cl)cc1

---

atom x y z
C1 2.662 1.602 -3.396
O2 2.212 0.317 -3.012
C3 1.918 0.134 -1.698
C4 2.028 1.121 -0.722
C5 1.693 0.820 0.598
C6 1.259 -0.448 0.963
C7 0.796 -0.720 2.373
C8 -0.628 -0.215 2.488
O9 -0.898 0.932 2.786
N10 -1.588 -1.134 2.153
C11 -2.916 -0.708 1.830
S12 -3.144 -0.623 0.053
C13 -2.090 0.697 -0.457
O14 -4.506 -0.254 -0.189
O15 -2.618 -1.849 -0.482
C16 1.158 -1.426 -0.030
C17 1.482 -1.144 -1.346
H18 1.906 2.363 -3.192
H19 3.588 1.864 -2.885
H20 2.839 1.548 -4.465
H21 2.365 2.115 -0.968
H22 1.759 1.596 1.349
H23 1.398 -0.176 3.097
H24 0.851 -1.786 2.597
H25 -1.286 -2.003 1.743
H26 -3.100 0.272 2.263
H27 -3.673 -1.417 2.163
H28 -2.405 1.613 0.036
H29 -1.057 0.453 -0.222
H30 -2.224 0.772 -1.534
H31 0.818 -2.421 0.223
H32 1.399 -1.897 -2.117

Bonds of each atom but hydrogen, with their lengths:
C1: O2 1.415, H18 1.092, H19 1.090, H20 1.085
O2: C1 1.415, C3 1.359
C3: O2 1.359, C4 1.392, C17 1.395
C4: C3 1.392, C5 1.395, H21 1.078
C5: C4 1.395, C6 1.389, H22 1.082
C6: C5 1.389, C7 1.509, C16 1.397
C7: C6 1.509, C8 1.515, H23 1.087, H24 1.091
C8: C7 1.515, O9 1.215, N10 1.371
O9: C8 1.215
N10: C8 1.371, C11 1.432, H25 1.007
C11: N10 1.432, S12 1.794, H26 1.087, H27 1.089
S12: C11 1.794, C13 1.764, O14 1.432, O15 1.437
C13: S12 1.764, H28 1.087, H29 1.087, H30 1.088
O14: S12 1.432
O15: S12 1.437
C16: C6 1.397, C17 1.384, H31 1.081
C17: C3 1.395, C16 1.384, H32 1.081

Double bonds: C8=O9, S12=O14, S12=O15
Aromatic bonds: C3:C4, C3:C17, C4:C5, C5:C6, C6:C16, C16:C17

SMILES: COc1ccc(CC(=O)NCS(C)(=O)=O)cc1

---

atom x y z
C1 -1.296 1.464 1.491
S2 0.090 0.317 1.573
C3 0.598 0.289 -0.170
C4 1.910 -0.477 -0.247
C5 -0.478 -0.308 -1.085
N6 -0.883 -1.676 -0.805
H7 -0.989 2.401 1.029
H8 -1.604 1.660 2.514
H9 -2.138 1.042 0.947
H10 0.768 1.327 -0.471
H11 1.786 -1.499 0.112
H12 2.259 -0.520 -1.280
H13 2.679 -0.001 0.359
H14 -1.366 0.323 -1.052
H15 -0.108 -0.264 -2.112
H16 -1.107 -1.764 0.180
H17 -0.121 -2.315 -0.984

Bonds of each atom but hydrogen, with their lengths:
C1: S2 1.801, H7 1.089, H8 1.086, H9 1.088
S2: C1 1.801, C3 1.816
C3: S2 1.816, C4 1.521, C5 1.533, H10 1.094
C4: C3 1.521, H11 1.090, H12 1.091, H13 1.089
C5: C3 1.533, N6 1.454, H14 1.090, H15 1.093
N6: C5 1.454, H16 1.014, H17 1.010

SMILES: CS[C@@H](C)CN

---

atom x y z
C1 1.407 -0.148 -1.786
P2 0.837 -1.198 -0.388
C3 2.002 -0.609 0.906
C4 -0.640 -0.281 0.094
C5 -1.919 -0.704 0.295
C6 -2.687 0.444 0.664
C7 -1.818 1.485 0.660
O8 -0.571 1.074 0.318
H9 0.726 -0.265 -2.627
H10 2.395 -0.487 -2.097
H11 1.459 0.903 -1.507
H12 3.003 -0.961 0.660
H13 1.719 -1.033 1.868
H14 2.011 0.477 0.980
H15 -2.261 -1.719 0.188
H16 -3.735 0.491 0.899
H17 -1.926 2.533 0.871

Bonds of each atom but hydrogen, with their lengths:
C1: P2 1.839, H9 1.088, H10 1.090, H11 1.089
P2: C1 1.839, C3 1.838, C4 1.804
C3: P2 1.838, H12 1.089, H13 1.089, H14 1.089
C4: P2 1.804, C5 1.362, O8 1.375
C5: C4 1.362, C6 1.430, H15 1.076
C6: C5 1.430, C7 1.356, H16 1.075
C7: C6 1.356, O8 1.357, H17 1.074
O8: C4 1.375, C7 1.357

Aromatic bonds: C4:C5, C4:O8, C5:C6, C6:C7, C7:O8

SMILES: CP(C)c1ccco1